Calculated reaction enthalpies from bond strengths (isolated molecules, 298.15 K, bond dissociation enthalpies in kJ/mol, ±2 kJ/mol):

CS(=O)c1ccc(N)o1 + [H][H] (hydrogen) -> CS(=O)c1ccco1 (2-methylsulfinylfuran) + N (ammonia): ΔH -44.0 kJ/mol
  broken: C-N in CS(=O)c1ccc(N)o1 471.2, H-H in [H][H] (hydrogen) 435.4
  formed: C-H in CS(=O)c1ccco1 (2-methylsulfinylfuran) 502.0, N-H in N (ammonia) 448.6

O=CC1CCC(Cl)CN1 + OO (hydrogen peroxide) -> OC1CCC(Cl)CN1 + O=CO (formic acid): ΔH -320.8 kJ/mol
  broken: C-C in O=CC1CCC(Cl)CN1 323.6, O-O in OO (hydrogen peroxide) 209.5
  formed: C-O in OC1CCC(Cl)CN1 397.1, C-O in O=CO (formic acid) 456.8